**Reaction thermochemistry (computed, gas phase, 298.15 K, from a machine-learned potential, ±0.7 kcal/mol)**

reaction: type, reaction enthalpy (kcal/mol), ΔG (kcal/mol), log10 K
COC(=O)C(F)Cc1ccc(N)cc1 + O[N+](=O)[O-] (nitric acid) = COC(=O)C(F)Cc1ccc(N)cc1[N+](=O)[O-] + O (water): nitration of the aromatic ring with nitric acid, -28.2, -26.6, 19.5
COC(=O)C(F)Cc1ccc(N)cc1 + ClCl (chlorine) = COC(=O)C(F)C(Cl)c1ccc(N)cc1 + Cl (hydrogen chloride): chlorination of a saturated carbon, -27.4, -26.7, 19.6
C=CCN(C)C(=O)CCl + BrBr (bromine) = CN(CC(Br)CBr)C(=O)CCl: addition of bromine to the C=C bond, -28.9, -17.0, 12.5
C=CCN(C)C(=O)CCl + O (water) = CN(CCCO)C(=O)CCl: addition of water to the C=C bond, -12.5, -0.2, 0.1
C#CC=CO[Si](C)(C)C + Cl (hydrogen chloride) = C#CC(Cl)CO[Si](C)(C)C: addition of hydrogen chloride to the C=C bond, -5.8, 5.5, -4.0
C#CC=CO[Si](C)(C)C + C=CC=C (1,3-butadiene) = C#CC1CC=CCC1O[Si](C)(C)C: Diels-Alder reaction with 1,3-butadiene, -36.6, -21.0, 15.4